## Bond strengths of CN(C)C1CC(CO)CCC1=O, calculated (gas phase, 298.15 K, ±0.5 kcal/mol)

| bond | radicals formed | bond dissociation enthalpy (kcal/mol) |
| --- | --- | --- |
| C-N | [CH3] + C[N]C1CC(CO)CCC1=O | 77.3 |
| C-N | C[N]C + O=C1[CH]CC(CO)CC1 | 69.8 |
| C-C | CN(C)C1C[CH]CCC1=O + [CH2]O | 86.2 |
| C-O | [CH2]C1CCC(=O)C(N(C)C)C1 + [OH] | 94.3 |
| C-H | [CH2]N(C)C1CC(CO)CCC1=O + [H] | 93.4 |
| C-H | CN(C)[C]1CC(CO)CCC1=O + [H] | 79.4 |
| C-H | CN(C)C1[CH]C(CO)CCC1=O + [H] | 98.2 |
| C-H | CN(C)C1C[C](CO)CCC1=O + [H] | 98.8 |
| C-H | CN(C)C1CC([CH]O)CCC1=O + [H] | 95.2 |
| O-H | CN(C)C1CC(C[O])CCC1=O + [H] | 104.5 |
| C-H | CN(C)C1CC(CO)[CH]CC1=O + [H] | 98.2 |
| C-H | CN(C)C1CC(CO)C[CH]C1=O + [H] | 92.2 |